# Proton affinities (computed, gas phase, 298.15 K, ±0.4 kcal/mol)

## C#CCOC=O

ion formed	atom	proton affinity (kcal/mol)
C#CCOC=[OH+]	O	188.4
C#CC[OH+]C=O	O	168.2

## NC1CN(Br)CCO1

ion formed	atom	proton affinity (kcal/mol)
NC1C[NH+](Br)CCO1	N	214.0
[NH3+]C1CN(Br)CCO1	N	210.3

## C=CCC=CP

ion formed	atom	proton affinity (kcal/mol)
C=CCC=C[PH3+]	P	208.4

## CP(C)c1ccno1

ion formed	atom	proton affinity (kcal/mol)
C[PH+](C)c1ccno1	P	216.4
CP(C)c1cc[nH+]o1	N	209.7